**Computed bonds broken and formed (isolated molecules, 298.15 K, bond dissociation enthalpies in kcal/mol, ±0.5 kcal/mol)**

CC(C)CC(=O)N(C)CN + ClCl → Cl + CC(C)C(Cl)C(=O)N(C)CN
Broken: H-C in CC(C)CC(=O)N(C)CN 94.6, Cl-Cl in ClCl 57.8
Formed: H-Cl in Cl 103.0, C-Cl in CC(C)C(Cl)C(=O)N(C)CN 77.2
ΔH = 152.4 - 180.2 = -27.8 kcal/mol

C=CSC(C=C)OC(F)(F)F + F → C=CF + C=CSCOC(F)(F)F
Broken: C-C in C=CSC(C=C)OC(F)(F)F 96.0, F-H in F 136.3
Formed: C-F in C=CF 124.1, C-H in C=CSCOC(F)(F)F 94.7
ΔH = 232.3 - 218.8 = 13.5 kcal/mol